Calculated bonds broken and formed (isolated molecules, 298.15 K, bond dissociation enthalpies in kJ/mol, from a machine-learned potential, ±3 kJ/mol)

COC(=O)C1(C(O)c2cccnn2)OCCCS1 + chlorine, ClCl -> O=C(OCCl)C1(C(O)c2cccnn2)OCCCS1 + hydrogen chloride, Cl; broken C-H in COC(=O)C1(C(O)c2cccnn2)OCCCS1 419, Cl-Cl in chlorine, ClCl 242; formed C-Cl in O=C(OCCl)C1(C(O)c2cccnn2)OCCCS1 348, H-Cl in hydrogen chloride, Cl 431; ΔH 661 - 779 = -118 kJ/mol